Tautomeric equilibria, computed (isolated molecules, 298.15 K, from a machine-learned potential, ±0.6 kcal/mol):

tautomer A,tautomer B,ΔH (A to B) (kcal/mol),ΔG (A to B) (kcal/mol)
O=C(OCF)C1=CC=CC(=S)C1,O=C(OCF)c1cccc(S)c1,-24.7,-24.6
CCc1ccc2c(c1)N=CC2[N+](=O)[O-],CCc1ccc2c([N+](=O)[O-])c[nH]c2c1,-15.0,-14.7
CCc1ccc2c(c1)N=CC2=[N+]([O-])O,CCc1ccc2c([N+](=O)[O-])c[nH]c2c1,-16.1,-15.9